Calculated enthalpies of homolysis (isolated molecules, 298.15 K, some bonds left out, ±2 kJ/mol):

**FC(F)(F)c1cnccc1S**

bond: radicals formed | enthalpy of homolysis (kJ/mol)
S-H: FC(F)(F)c1cnccc1[S] + hydrogen atom, [H] | 360
C-S: FC(F)(F)c1[c]ccnc1 + sulfanyl radical, [SH] | 366
C-H: FC(F)(F)c1[c]nccc1S + hydrogen atom, [H] | 451
C-H: FC(F)(F)c1cn[c]cc1S + hydrogen atom, [H] | 452
C-C: F[C](F)F + Sc1[c]cncc1 | 453
C-H: FC(F)(F)c1cnc[c]c1S + hydrogen atom, [H] | 477
C-F: fluorine atom, [F] + F[C](F)c1cnccc1S | 504

**CONC1CCC2NCc3[nH]nnc3C21CN**

C-O: methyl radical, [CH3] + NCC12c3nn[nH]c3CNC1CCC2N[O] | 219
N-O: methoxy radical, C[O] + [NH]C1CCC2NCc3[nH]nnc3C12CN | 231
C-N: CO[NH] + NCC12[CH]CCC1NCc1[nH]nnc12 | 288
C-C: CONC1CCC2NCc3[nH]nnc3[C]21 + [CH2]N | 321
C-H: CONC1CCC2N[CH]c3[nH]nnc3C21CN + hydrogen atom, [H] | 347
N-H: CO[N]C1CCC2NCc3[nH]nnc3C12CN + hydrogen atom, [H] | 350
C-N: [CH2]C12c3nn[nH]c3CNC1CCC2NOC + amino radical, [NH2] | 368
C-H: CONC1CCC2NCc3[nH]nnc3C21[CH]N + hydrogen atom, [H] | 382
C-H: CON[C]1CCC2NCc3[nH]nnc3C12CN + hydrogen atom, [H] | 389
C-H: CONC1CC[C]2NCc3[nH]nnc3C21CN + hydrogen atom, [H] | 398
C-H: CONC1[CH]CC2NCc3[nH]nnc3C12CN + hydrogen atom, [H] | 405
C-H: CONC1C[CH]C2NCc3[nH]nnc3C21CN + hydrogen atom, [H] | 407
N-H: CONC1CCC2[N]Cc3[nH]nnc3C21CN + hydrogen atom, [H] | 408
N-H: CONC1CCC2NCC3=C(N=N[N]3)C21CN + hydrogen atom, [H] | 413
C-H: [CH2]ONC1CCC2NCc3[nH]nnc3C21CN + hydrogen atom, [H] | 416
N-H: CONC1CCC2NCc3[nH]nnc3C21C[NH] + hydrogen atom, [H] | 423

**3-methylthiopyridine, CSc1cccnc1**

C-S: methyl radical, [CH3] + [S]c1cccnc1 | 283
C-S: C[S] + [c]1cccnc1 | 361
C-H: [CH2]Sc1cccnc1 + hydrogen atom, [H] | 394
C-H: CSc1[c]nccc1 + hydrogen atom, [H] | 444
C-H: CSc1cc[c]nc1 + hydrogen atom, [H] | 451
C-H: CSc1[c]ccnc1 + hydrogen atom, [H] | 467
C-H: CSc1c[c]cnc1 + hydrogen atom, [H] | 472

**CCC(N)CN(C)C**

C-C: CC[CH]N + [CH2]N(C)C | 318
C-N: CCC(N)C[N]C + methyl radical, [CH3] | 328
C-C: ethyl radical, [CH2]C + CN(C)C[CH]N | 338
C-N: [CH2]C(N)CC + C[N]C | 339
C-N: CC[CH]CN(C)C + amino radical, [NH2] | 364
C-C: methyl radical, [CH3] + [CH2]C(N)CN(C)C | 376
C-H: CC[C](N)CN(C)C + hydrogen atom, [H] | 377
C-H: [CH2]N(C)CC(N)CC + hydrogen atom, [H] | 390
C-H: CCC(N)[CH]N(C)C + hydrogen atom, [H] | 392
C-H: C[CH]C(N)CN(C)C + hydrogen atom, [H] | 417
N-H: CCC([NH])CN(C)C + hydrogen atom, [H] | 420
C-H: [CH2]CC(N)CN(C)C + hydrogen atom, [H] | 423

**N#CC1CCCC1OO**

O-O: N#CC1CCCC1[O] + hydroxyl radical, [OH] | 189
C-O: N#CC1[CH]CCC1 + [O]O | 296
O-H: N#CC1CCCC1O[O] + hydrogen atom, [H] | 363
C-H: N#C[C]1CCCC1OO + hydrogen atom, [H] | 378
C-H: N#CC1CC[CH]C1OO + hydrogen atom, [H] | 409
C-H: N#CC1C[CH]CC1OO + hydrogen atom, [H] | 413
C-H: N#CC1[CH]CCC1OO + hydrogen atom, [H] | 413
C-C: [C]#N + OOC1[CH]CCC1 | 495

**CC(C)c1ccc(N)cn1**

C-C: methyl radical, [CH3] + C[CH]c1ccc(N)cn1 | 319
C-H: C[C](C)c1ccc(N)cn1 + hydrogen atom, [H] | 360
N-H: CC(C)c1ccc([NH])cn1 + hydrogen atom, [H] | 377
C-C: isopropyl radical, C[CH]C + Nc1cc[c]nc1 | 412
C-H: [CH2]C(C)c1ccc(N)cn1 + hydrogen atom, [H] | 428
C-N: CC(C)c1cc[c]cn1 + amino radical, [NH2] | 435
C-H: CC(C)c1ccc(N)[c]n1 + hydrogen atom, [H] | 443
C-H: CC(C)c1c[c]c(N)cn1 + hydrogen atom, [H] | 470
C-H: CC(C)c1[c]cc(N)cn1 + hydrogen atom, [H] | 470

**BrCOCC1CO1**

C-Br: bromine atom, [Br] + [CH2]OCC1CO1 | 291
C-O: [O]CBr + [CH2]C1CO1 | 349
C-O: [CH2]Br + [O]CC1CO1 | 367
C-C: [CH2]OCBr + [CH]1CO1 | 395
C-H: BrCO[CH]C1CO1 + hydrogen atom, [H] | 400
C-H: Br[CH]OCC1CO1 + hydrogen atom, [H] | 409
C-H: BrCOC[C]1CO1 + hydrogen atom, [H] | 431
C-H: BrCOCC1[CH]O1 + hydrogen atom, [H] | 435

**N#CCCC(F)F**

C-C: [CH2]C#N + [CH2]C(F)F | 354
C-H: N#C[CH]CC(F)F + hydrogen atom, [H] | 392
C-C: [CH2]CC#N + F[CH]F | 401
C-H: N#CCC[C](F)F + hydrogen atom, [H] | 426
C-H: N#CC[CH]C(F)F + hydrogen atom, [H] | 429
C-C: [C]#N + [CH2]CC(F)F | 501
C-F: N#CCC[CH]F + fluorine atom, [F] | 506